## Computed bond dissociation enthalpy by substituent (isolated molecules, 298.15 K, ±0.5 kcal/mol)

substituent: molecule, product, bond dissociation enthalpy (kcal/mol)
4-methoxyphenyl: C=C(C)Cc1cccc(-c2ccc(OC)cc2)c1, C=C(C)Cc1cc[c]c(-c2ccc(OC)cc2)c1 + [H], 112.6
4-cyanophenyl: C=C(C)Cc1cccc(-c2ccc(C#N)cc2)c1, C=C(C)Cc1cc[c]c(-c2ccc(C#N)cc2)c1 + [H], 112.8
fluoromethyl: C=C(C)Cc1cccc(CF)c1, C=C(C)Cc1cc[c]c(CF)c1 + [H], 112.8
2-hydroxyethyl: C=C(C)Cc1cccc(CCO)c1, C=C(C)Cc1cc[c]c(CCO)c1 + [H], 112.8
H: C=C(C)Cc1ccccc1, C=C(C)Cc1cc[c]cc1 + [H], 112.9
chloro: C=C(C)Cc1cccc(Cl)c1, C=C(C)Cc1cc[c]c(Cl)c1 + [H], 114.7

4-aminophenyl: CC(=O)OC(CN)Cc1ccc(N)cc1, [CH3] + NCC(Cc1ccc(N)cc1)O[C]=O, 93.3
H: CC(=O)OC(C)CN, [CH3] + CC(CN)O[C]=O, 93.6
acetamido: CC(=O)NCC(CN)OC(C)=O, CC(=O)NCC(CN)O[C]=O + [CH3], 93.6
trimethylsilyl: CC(=O)OC(CN)C[Si](C)(C)C, [CH3] + C[Si](C)(C)CC(CN)O[C]=O, 93.7
isopropenyl: C=C(C)CC(CN)OC(C)=O, C=C(C)CC(CN)O[C]=O + [CH3], 93.8
ethynyl: C#CCC(CN)OC(C)=O, C#CCC(CN)O[C]=O + [CH3], 94.0
aminomethyl: CC(=O)OC(CN)CCN, [CH3] + NCCC(CN)O[C]=O, 94.2

dimethylamino: CN(C)c1ccccc1[N+](=O)[O-], CN(C)c1c[c]ccc1[N+](=O)[O-] + [H], 112.5
methoxy: COc1ccccc1[N+](=O)[O-], COc1c[c]ccc1[N+](=O)[O-] + [H], 112.9
acetamido: CC(=O)Nc1ccccc1[N+](=O)[O-], CC(=O)Nc1c[c]ccc1[N+](=O)[O-] + [H], 113.0
tert-butyl: CC(C)(C)c1ccccc1[N+](=O)[O-], CC(C)(C)c1c[c]ccc1[N+](=O)[O-] + [H], 113.0
aminomethyl: NCc1ccccc1[N+](=O)[O-], NCc1c[c]ccc1[N+](=O)[O-] + [H], 113.1
ethyl: CCc1ccccc1[N+](=O)[O-], CCc1c[c]ccc1[N+](=O)[O-] + [H], 113.1
vinyl: C=Cc1ccccc1[N+](=O)[O-], C=Cc1c[c]ccc1[N+](=O)[O-] + [H], 113.2
phenyl: O=[N+]([O-])c1ccccc1-c1ccccc1, O=[N+]([O-])c1cc[c]cc1-c1ccccc1 + [H], 113.2
acetoxy: CC(=O)Oc1ccccc1[N+](=O)[O-], CC(=O)Oc1c[c]ccc1[N+](=O)[O-] + [H], 113.3
mercapto: O=[N+]([O-])c1ccccc1S, O=[N+]([O-])c1cc[c]cc1S + [H], 113.4
carbamoyl: NC(=O)c1ccccc1[N+](=O)[O-], NC(=O)c1c[c]ccc1[N+](=O)[O-] + [H], 113.6
carboxy: O=C(O)c1ccccc1[N+](=O)[O-], O=C(O)c1c[c]ccc1[N+](=O)[O-] + [H], 113.8